Enthalpies of homolysis, computed (gas phase, 298.15 K, some bonds left out, ±0.02 eV)

**Fc1cccc(NCC2CC2)c1**

| bond | radicals formed | enthalpy of homolysis (eV) |
| --- | --- | --- |
| C-F | fluorine atom ([F]) + [c]1cccc(NCC2CC2)c1 | 5.499 |
| C-N | Fc1c[c]ccc1 + [NH]CC1CC1 | 4.408 |
| C-N | [NH]c1cccc(F)c1 + [CH2]C1CC1 | 3.128 |
| C-C | [CH2]Nc1cccc(F)c1 + [CH]1CC1 | 3.930 |
| C-H | Fc1[c]ccc(NCC2CC2)c1 + hydrogen atom ([H]) | 5.040 |
| C-H | Fc1c[c]cc(NCC2CC2)c1 + hydrogen atom ([H]) | 4.886 |
| C-H | Fc1cc[c]c(NCC2CC2)c1 + hydrogen atom ([H]) | 4.930 |
| N-H | Fc1cccc([N]CC2CC2)c1 + hydrogen atom ([H]) | 3.880 |
| C-H | Fc1cccc(N[CH]C2CC2)c1 + hydrogen atom ([H]) | 3.923 |
| C-H | Fc1cccc(NC[C]2CC2)c1 + hydrogen atom ([H]) | 4.652 |
| C-H | Fc1cccc(NCC2[CH]C2)c1 + hydrogen atom ([H]) | 4.737 |
| C-H | Fc1[c]c(NCC2CC2)ccc1 + hydrogen atom ([H]) | 5.000 |

**BrCC=CC1CO1**

| bond | radicals formed | enthalpy of homolysis (eV) |
| --- | --- | --- |
| C-Br | bromine atom ([Br]) + [CH2]C=CC1CO1 | 2.385 |
| C-C | [CH2]Br + [CH]=CC1CO1 | 4.411 |
| C-C | [CH]=CCBr + [CH]1CO1 | 4.697 |
| C-H | Br[CH]C=CC1CO1 + hydrogen atom ([H]) | 3.664 |
| C-H | BrC[C]=CC1CO1 + hydrogen atom ([H]) | 4.664 |
| C-H | BrCC=[C]C1CO1 + hydrogen atom ([H]) | 4.757 |
| C-H | BrCC=C[C]1CO1 + hydrogen atom ([H]) | 3.971 |
| C-H | BrCC=CC1[CH]O1 + hydrogen atom ([H]) | 4.550 |

**[N-]=[N+]=NC(=O)CCCCC(N)=O**

| bond | radicals formed | enthalpy of homolysis (eV) |
| --- | --- | --- |
| C-N | [N]=[N+]=[N-] + NC(=O)CCCC[C]=O | 3.452 |
| C-C | [N-]=[N+]=N[C]=O + [CH2]CCCC(N)=O | 3.986 |
| C-C | [CH2]C(=O)N=[N+]=[N-] + [CH2]CCC(N)=O | 3.767 |
| C-C | [CH2]CC(=O)N=[N+]=[N-] + [CH2]CC(N)=O | 3.947 |
| C-C | [CH2]CCC(=O)N=[N+]=[N-] + [CH2]C(N)=O | 3.820 |
| C-C | [CH2]CCCC(=O)N=[N+]=[N-] + N[C]=O | 3.856 |
| C-N | [N-]=[N+]=NC(=O)CCCC[C]=O + amino radical ([NH2]) | 4.324 |
| C-H | [N-]=[N+]=NC(=O)[CH]CCCC(N)=O + hydrogen atom ([H]) | 3.963 |
| C-H | [N-]=[N+]=NC(=O)C[CH]CCC(N)=O + hydrogen atom ([H]) | 4.286 |
| C-H | [N-]=[N+]=NC(=O)CC[CH]CC(N)=O + hydrogen atom ([H]) | 4.222 |
| C-H | [N-]=[N+]=NC(=O)CCC[CH]C(N)=O + hydrogen atom ([H]) | 4.156 |
| N-H | [N-]=[N+]=NC(=O)CCCCC([NH])=O + hydrogen atom ([H]) | 4.917 |

**N#Cc1ccc(CC(=N)O)cc1**

| bond | radicals formed | enthalpy of homolysis (eV) |
| --- | --- | --- |
| C-C | [C]#N + N=C(O)Cc1cc[c]cc1 | 5.787 |
| C-C | N#Cc1cc[c]cc1 + [CH2]C(=N)O | 4.206 |
| C-C | [CH2]c1ccc(C#N)cc1 + N=[C]O | 3.577 |
| C-O | N#Cc1ccc(C[C]=N)cc1 + hydroxyl radical ([OH]) | 4.711 |
| C-H | N#Cc1[c]cc(CC(=N)O)cc1 + hydrogen atom ([H]) | 4.972 |
| C-H | N#Cc1c[c]c(CC(=N)O)cc1 + hydrogen atom ([H]) | 4.928 |
| C-H | N#Cc1ccc([CH]C(=N)O)cc1 + hydrogen atom ([H]) | 3.700 |
| N-H | [N]=C(O)Cc1ccc(C#N)cc1 + hydrogen atom ([H]) | 4.331 |
| O-H | N#Cc1ccc(CC(=N)[O])cc1 + hydrogen atom ([H]) | 4.408 |

**CC(C)c1ccc(C2CC2)s1**

| bond | radicals formed | enthalpy of homolysis (eV) |
| --- | --- | --- |
| C-C | methyl radical ([CH3]) + C[CH]c1ccc(C2CC2)s1 | 3.183 |
| C-C | isopropyl radical (C[CH]C) + [c]1ccc(C2CC2)s1 | 4.592 |
| C-C | CC(C)c1cc[c]s1 + [CH]1CC1 | 5.069 |
| C-H | [CH2]C(C)c1ccc(C2CC2)s1 + hydrogen atom ([H]) | 4.418 |
| C-H | C[C](C)c1ccc(C2CC2)s1 + hydrogen atom ([H]) | 3.579 |
| C-H | CC(C)c1[c]cc(C2CC2)s1 + hydrogen atom ([H]) | 4.984 |
| C-H | CC(C)c1c[c]c(C2CC2)s1 + hydrogen atom ([H]) | 4.995 |
| C-H | CC(C)c1ccc([C]2CC2)s1 + hydrogen atom ([H]) | 4.096 |
| C-H | CC(C)c1ccc(C2[CH]C2)s1 + hydrogen atom ([H]) | 4.703 |

**Nc1ncnc(Cl)c1N**

| bond | radicals formed | enthalpy of homolysis (eV) |
| --- | --- | --- |
| C-N | amino radical ([NH2]) + Nc1[c]ncnc1Cl | 4.650 |
| C-Cl | Nc1[c]ncnc1N + chlorine atom ([Cl]) | 4.080 |
| C-N | Nc1[c]c(Cl)ncn1 + amino radical ([NH2]) | 4.661 |
| N-H | [NH]c1ncnc(Cl)c1N + hydrogen atom ([H]) | 3.930 |
| C-H | Nc1n[c]nc(Cl)c1N + hydrogen atom ([H]) | 4.766 |
| N-H | [NH]c1c(N)ncnc1Cl + hydrogen atom ([H]) | 3.720 |

**COC1CCOC1=O**

| bond | radicals formed | enthalpy of homolysis (eV) |
| --- | --- | --- |
| C-O | methyl radical ([CH3]) + [O]C1CCOC1=O | 3.679 |
| C-O | methoxy radical (C[O]) + O=C1[CH]CCO1 | 3.453 |
| C-H | [CH2]OC1CCOC1=O + hydrogen atom ([H]) | 4.238 |
| C-H | CO[C]1CCOC1=O + hydrogen atom ([H]) | 3.754 |
| C-H | COC1[CH]COC1=O + hydrogen atom ([H]) | 4.360 |
| C-H | COC1C[CH]OC1=O + hydrogen atom ([H]) | 4.240 |

**CC(=O)OCNC(=O)C(N)C(C)=O**

| bond | radicals formed | enthalpy of homolysis (eV) |
| --- | --- | --- |
| C-C | methyl radical ([CH3]) + CC(=O)C(N)C(=O)NCO[C]=O | 4.076 |
| C-O | acetyl radical (C[C]=O) + CC(=O)C(N)C(=O)NC[O] | 4.265 |
| C-O | CC([O])=O + [CH2]NC(=O)C(N)C(C)=O | 3.586 |
| C-N | [CH2]OC(C)=O + CC(=O)C(N)C([NH])=O | 4.325 |
| C-N | CC(=O)OC[NH] + CC(=O)C(N)[C]=O | 4.405 |
| C-N | CC(=O)[CH]C(=O)NCOC(C)=O + amino radical ([NH2]) | 3.465 |
| C-C | CC(=O)OCNC(=O)[CH]N + acetyl radical (C[C]=O) | 2.992 |
| C-C | CC(=O)OCNC(=O)C(N)[C]=O + methyl radical ([CH3]) | 3.761 |
| C-H | [CH2]C(=O)OCNC(=O)C(N)C(C)=O + hydrogen atom ([H]) | 4.274 |
| C-H | CC(=O)O[CH]NC(=O)C(N)C(C)=O + hydrogen atom ([H]) | 4.154 |
| N-H | CC(=O)OC[N]C(=O)C(N)C(C)=O + hydrogen atom ([H]) | 4.962 |
| C-H | CC(=O)OCNC(=O)[C](N)C(C)=O + hydrogen atom ([H]) | 3.148 |
| N-H | CC(=O)OCNC(=O)C([NH])C(C)=O + hydrogen atom ([H]) | 4.367 |
| C-H | [CH2]C(=O)C(N)C(=O)NCOC(C)=O + hydrogen atom ([H]) | 4.148 |